Proton affinity by substituent, computed (gas phase, 298.15 K, ±0.4 kcal/mol)

{"substituent": "fluoro", "molecule": "Oc1nc(F)c[nH]1", "product": "Oc1[nH]cc(F)[nH+]1", "proton_affinity_kcal_per_mol": 211.0}
{"substituent": "bromo", "molecule": "Oc1nc(Br)c[nH]1", "product": "Oc1[nH]cc(Br)[nH+]1", "proton_affinity_kcal_per_mol": 215.9}
{"substituent": "carboxy", "molecule": "O=C(O)c1c[nH]c(O)n1", "product": "O=C(O)c1c[nH]c(O)[nH+]1", "proton_affinity_kcal_per_mol": 216.7}
{"substituent": "H", "molecule": "Oc1ncc[nH]1", "product": "Oc1[nH]cc[nH+]1", "proton_affinity_kcal_per_mol": 221.3}
{"substituent": "methoxycarbonyl", "molecule": "COC(=O)c1c[nH]c(O)n1", "product": "COC(=O)c1c[nH]c(O)[nH+]1", "proton_affinity_kcal_per_mol": 221.6}
{"substituent": "methoxy", "molecule": "COc1c[nH]c(O)n1", "product": "COc1c[nH]c(O)[nH+]1", "proton_affinity_kcal_per_mol": 223.0}
{"substituent": "benzyl", "molecule": "Oc1nc(Cc2ccccc2)c[nH]1", "product": "Oc1[nH]cc(Cc2ccccc2)[nH+]1", "proton_affinity_kcal_per_mol": 227.5}
{"substituent": "aminomethyl", "molecule": "NCc1c[nH]c(O)n1", "product": "NCc1c[nH]c(O)[nH+]1", "proton_affinity_kcal_per_mol": 228.8}